# Isomers (calculated, isolated molecules, 298.15 K)

## C13H14O4 (±1.1 kJ/mol)

| isomer | enthalpy above the lowest of these (kJ/mol) |
| --- | --- |
| COC(=O)CC(=O)/C=C(/O)c1ccc(C)cc1 | 57.1 |
| COC(=O)CC(=O)/C=C(\O)c1ccc(C)cc1 | 0.0 |

## C9H13BN2O2 (±3 kJ/mol)

| isomer | enthalpy above the lowest of these (kJ/mol) |
| --- | --- |
| CN(C)BCc1ccc([N+](=O)[O-])cc1 | 414.1 |
| NNC1(B(O)O)Cc2ccccc2C1 | 3.9 |
| CN(/C=C/B(O)O)Cc1ccncc1 | 0.0 |

## C8H12O2S (±0.9 kJ/mol)

| isomer | enthalpy above the lowest of these (kJ/mol) |
| --- | --- |
| C=C(CO/C=C/S)CC(C)=O | 6.8 |
| C=C(CO/C=C\S)CC(C)=O | 0.0 |